Computed conformers (gas phase, atoms numbered as in the SMILES, hydrogens last, ±0.4 kJ/mol)

CCO[C@@](C)(Cl)[C@H](C)N1CCCS[C@H]1N:

conformer: shape | energy above the lowest (kJ/mol)
- 1: C1-C2-O3-C4 -169°; C2-O3-C4-C5 -50°; O3-C4-C7-C8 -49°; C4-C7-N9-C10 100°; S13-C14-N15-H35 -71° | 0.0
- 2: C1-C2-O3-C4 -170°; C2-O3-C4-C5 -49°; O3-C4-C7-C8 -49°; C4-C7-N9-C10 -133°; S13-C14-N15-H35 -175° | 0.0
- 3: C1-C2-O3-C4 -164°; C2-O3-C4-C5 -50°; O3-C4-C7-C8 -64°; C4-C7-N9-C10 61°; S13-C14-N15-H35 55°; C7 on N9 equatorial; N15 on C14 equatorial | 0.4
- 4: C1-C2-O3-C4 -167°; C2-O3-C4-C5 -49°; O3-C4-C7-C8 52°; C4-C7-N9-C10 48°; S13-C14-N15-H35 -58° | 8.0
- 5: C1-C2-O3-C4 -164°; C2-O3-C4-C5 -171°; O3-C4-C7-C8 -178°; C4-C7-N9-C10 94°; S13-C14-N15-H35 63° | 14.4

C=C[C@H]1C=C[C@H](Br)C=C1:

conformer: shape; energy above the lowest (kJ/mol)
- 1: C1-C2-C3-C4 118°; 0.0
- 2: C1-C2-C3-C4 -11°; 2.9

CC(C)(C)/C=N\C(=O)CC#N:

conformer: shape | energy above the lowest (kJ/mol)
- 1: C1-C2-C5-N6 124°; C5-N6-C7-O8 86°; N6-C7-C9-C10 38° | 0.0
- 2: C1-C2-C5-N6 -87°; C5-N6-C7-O8 76°; N6-C7-C9-C10 154° | 9.7
- 3: C1-C2-C5-N6 -86°; C5-N6-C7-O8 75°; N6-C7-C9-C10 166° | 9.7

CN(O)c1nscc1CO:

- 1: C1-N2-O3-H14 -137°; C1-N2-C4-N5 20°; C7-C8-C9-O10 132°; C8-C9-O10-H18 -52°; hydrogen bond O3-H···O10 2.01 Å | 0.0
- 2: C1-N2-O3-H14 105°; C1-N2-C4-N5 -15°; C7-C8-C9-O10 98°; C8-C9-O10-H18 56°; hydrogen bond O10-H···O3 2.09 Å | 3.0
- 3: C1-N2-O3-H14 64°; C1-N2-C4-N5 2°; C7-C8-C9-O10 122°; C8-C9-O10-H18 57° | 10.8
- 4: C1-N2-O3-H14 104°; C1-N2-C4-N5 -13°; C7-C8-C9-O10 -12°; C8-C9-O10-H18 172° | 10.9
- 5: C1-N2-O3-H14 -94°; C1-N2-C4-N5 103°; C7-C8-C9-O10 127°; C8-C9-O10-H18 46°; hydrogen bond O3-H···N5 2.05 Å | 11.6

CC(=O)N/C=C/C(=O)Cc1ccc(Cl)cc1:

- 1: C1-C2-N4-C5 178°; C2-N4-C5-C6 180°; C5-C6-C7-O8 179°; C6-C7-C9-C10 79°; C7-C9-C10-C11 59° | 0.0
- 2: C1-C2-N4-C5 -180°; C2-N4-C5-C6 179°; C5-C6-C7-O8 178°; C6-C7-C9-C10 79°; C7-C9-C10-C11 -119° | 0.1
- 3: C1-C2-N4-C5 1°; C2-N4-C5-C6 179°; C5-C6-C7-O8 -3°; C6-C7-C9-C10 63°; C7-C9-C10-C11 62° | 3.9
- 4: C1-C2-N4-C5 0°; C2-N4-C5-C6 -179°; C5-C6-C7-O8 1°; C6-C7-C9-C10 70°; C7-C9-C10-C11 65° | 4.0
- 5: C1-C2-N4-C5 -178°; C2-N4-C5-C6 179°; C5-C6-C7-O8 -3°; C6-C7-C9-C10 59°; C7-C9-C10-C11 59° | 4.6

CN(C[Si](C)(C)c1ccccc1)c1cccc2c1CCCC2:

- 1: C1-N2-C3-Si4 172°; N2-C3-Si4-C5 -131°; C3-Si4-C7-C8 105°; C1-N2-C13-C14 100° | 0.0
- 2: C1-N2-C3-Si4 -77°; N2-C3-Si4-C5 -173°; C3-Si4-C7-C8 -95°; C1-N2-C13-C14 -23° | 7.2
- 3: C1-N2-C3-Si4 72°; N2-C3-Si4-C5 47°; C3-Si4-C7-C8 125°; C1-N2-C13-C14 24° | 7.4
- 4: C1-N2-C3-Si4 169°; N2-C3-Si4-C5 -147°; C3-Si4-C7-C8 -117°; C1-N2-C13-C14 99° | 11.9
- 5: C1-N2-C3-Si4 78°; N2-C3-Si4-C5 -69°; C3-Si4-C7-C8 4°; C1-N2-C13-C14 103° | 17.7